Reaction enthalpies from bond strengths, calculated (isolated molecules, 298.15 K, bond dissociation enthalpies in kJ/mol, ±2 kJ/mol):

C=CC(CO)NC=CC(C)=O + N -> NO + C=CC(C)NC=CC(C)=O: ΔH 157.4 kJ/mol
  broken: O-C in C=CC(CO)NC=CC(C)=O 401.7, N-H in N 448.6
  formed: O-N in NO 265.9, C-H in C=CC(C)NC=CC(C)=O 427.0